Isomers (computed, isolated molecules, 298.15 K, machine-learned potential, ±1.8 kJ/mol):

**C9H15BrO2**

isomer,enthalpy above the lowest of these (kJ/mol)
CC(=O)O[C@H](Br)CCC1CCC1,0
COC(=O)[C@H](Br)CCC1CCC1,24

**C10H8BF3N2O7**

isomer,enthalpy above the lowest of these (kJ/mol)
CC(=O)c1c(B(O)O)cc(/C=N/O)c(OC(F)(F)F)c1[N+](=O)[O-],0
CC(=O)c1c(B(O)O)cc(/C=N\O)c(OC(F)(F)F)c1[N+](=O)[O-],11